**Conformers of CP(C)[C@H]1[C@@H](C#N)[C@H]([N+](=O)[O-])[C@@]2(Nc3ccccn3)CCC[C@H]12 (calculated, isolated molecules, atoms numbered as in the SMILES, hydrogens last, ±0.1 kcal/mol)**

conformer: shape | energy above the lowest (kcal/mol)
- 1: C1-P2-C4-C5 71°; C5-C8-N9-O10 -20°; C8-C12-N13-C14 107°; C12-N13-C14-C15 -39° | 0.00
- 2: C1-P2-C4-C5 170°; C5-C8-N9-O10 -29°; C8-C12-N13-C14 91°; C12-N13-C14-C15 162° | 0.64
- 3: C1-P2-C4-C5 -88°; C5-C8-N9-O10 -32°; C8-C12-N13-C14 90°; C12-N13-C14-C15 164° | 1.61
- 4: C1-P2-C4-C5 161°; C5-C8-N9-O10 -157°; C8-C12-N13-C14 -18°; C12-N13-C14-C15 167° | 1.85
- 5: C1-P2-C4-C5 50°; C5-C8-N9-O10 163°; C8-C12-N13-C14 107°; C12-N13-C14-C15 -38° | 1.85